Computed positions (Å), relaxed molecules. Atoms in the order of the SMILES, hydrogens last

**C1=C(Oc2ccccc2)[C@@H]2CC[C@H]1C2**

Bonds of each atom but hydrogen, with their lengths:
C1: C2 1.342, C13 1.517, H15 1.078
C2: C1 1.342, O3 1.359, C10 1.503
O3: C2 1.359, C4 1.386
C4: O3 1.386, C5 1.385, C9 1.389
C5: C4 1.385, C6 1.391, H16 1.081
C6: C5 1.391, C7 1.390, H17 1.080
C7: C6 1.390, C8 1.393, H18 1.080
C8: C7 1.393, C9 1.389, H19 1.080
C9: C4 1.389, C8 1.389, H20 1.081
C10: C2 1.503, C11 1.554, C14 1.535, H21 1.087
C11: C10 1.554, C12 1.554, H22 1.088, H23 1.089
C12: C11 1.554, C13 1.553, H24 1.088, H25 1.091
C13: C1 1.517, C12 1.553, C14 1.537, H26 1.086
C14: C10 1.535, C13 1.537, H27 1.088, H28 1.093

Angles: C2–C1–C13 105°, C1–C2–O3 132°, C1–C2–C10 109°, O3–C2–C10 119°, C2–O3–C4 115°, O3–C4–C5 119°, O3–C4–C9 120°, C5–C4–C9 121°, C4–C5–C6 119°, C5–C6–C7 120°, C6–C7–C8 120°, C7–C8–C9 120°, C4–C9–C8 119°, C2–C10–C11 105°, C2–C10–C14 100°, C11–C10–C14 101°, C10–C11–C12 103°, C11–C12–C13 103°, C1–C13–C12 107°, C1–C13–C14 101°, C12–C13–C14 100°, C10–C14–C13 94°

atom x y z
C1 -0.972 -0.519 -0.366
C2 -0.570 0.335 0.588
O3 0.449 1.234 0.621
C4 1.236 1.274 -0.519
C5 1.029 2.285 -1.443
C6 1.848 2.356 -2.565
C7 2.858 1.420 -2.755
C8 3.052 0.408 -1.818
C9 2.240 0.330 -0.694
C10 -1.344 0.073 1.850
C11 -0.817 -1.288 2.383
C12 -1.313 -2.296 1.310
C13 -2.038 -1.378 0.288
C14 -2.685 -0.362 1.243
H15 -0.526 -0.687 -1.333
H16 0.238 3.001 -1.272
H17 1.698 3.144 -3.288
H18 3.493 1.478 -3.627
H19 3.838 -0.319 -1.961
H20 2.373 -0.446 0.047
H21 -1.343 0.886 2.571
H22 0.266 -1.281 2.491
H23 -1.252 -1.505 3.358
H24 -0.499 -2.849 0.845
H25 -2.008 -3.017 1.743
H26 -2.704 -1.899 -0.394
H27 -3.193 0.445 0.719
H28 -3.352 -0.822 1.976

**CC#CCC(=O)OCO**

Bonds of each atom but hydrogen, with their lengths:
C1: C2 1.458, H10 1.089, H11 1.087, H12 1.088
C2: C1 1.458, C3 1.205
C3: C2 1.205, C4 1.455
C4: C3 1.455, C5 1.513, H13 1.091, H14 1.092
C5: C4 1.513, O6 1.204, O7 1.343
O6: C5 1.204
O7: C5 1.343, C8 1.440
C8: O7 1.440, O9 1.380, H15 1.083, H16 1.090
O9: C8 1.380, H17 0.962

Angles: C1–C2–C3 179°, C2–C3–C4 180°, C3–C4–C5 114°, C4–C5–O6 126°, C4–C5–O7 110°, O6–C5–O7 124°, C5–O7–C8 114°, O7–C8–O9 112°

atom x y z
C1 3.449 1.522 1.128
C2 2.351 0.603 0.851
C3 1.438 -0.148 0.618
C4 0.341 -1.063 0.343
C5 -0.892 -0.383 -0.210
O6 -0.995 0.782 -0.497
O7 -1.882 -1.277 -0.362
C8 -3.097 -0.709 -0.885
O9 -2.960 -0.291 -2.193
H10 3.213 2.519 0.760
H11 4.363 1.187 0.644
H12 3.635 1.590 2.198
H13 0.044 -1.606 1.241
H14 0.636 -1.823 -0.383
H15 -3.811 -1.523 -0.862
H16 -3.393 0.103 -0.221
H17 -2.437 0.516 -2.171

**COC(=O)N1C[C@@H]1N**

Bonds of each atom but hydrogen, with their lengths:
C1: O2 1.431, H9 1.083, H10 1.086, H11 1.087
O2: C1 1.431, C3 1.342
C3: O2 1.342, O4 1.205, N5 1.390
O4: C3 1.205
N5: C3 1.390, C6 1.460, C7 1.473
C6: N5 1.460, C7 1.478, H12 1.082, H13 1.081
C7: N5 1.473, C6 1.478, N8 1.416, H14 1.082
N8: C7 1.416, H15 1.011, H16 1.011

Angles: C1–O2–C3 114°, O2–C3–O4 124°, O2–C3–N5 110°, O4–C3–N5 126°, C3–N5–C6 117°, C3–N5–C7 119°, C6–N5–C7 60°, N5–C6–C7 60°, N5–C7–C6 59°, N5–C7–N8 120°, C6–C7–N8 122°

atom x y z
C1 2.835 0.252 -0.129
O2 1.514 -0.295 -0.186
C3 0.657 0.267 0.680
O4 0.943 1.163 1.434
N5 -0.577 -0.369 0.606
C6 -1.764 0.465 0.773
C7 -1.447 -0.105 -0.553
N8 -2.219 -1.147 -1.122
H9 3.409 -0.302 -0.862
H10 2.818 1.310 -0.375
H11 3.255 0.125 0.865
H12 -2.551 0.012 1.362
H13 -1.600 1.520 0.941
H14 -1.034 0.571 -1.290
H15 -1.656 -1.710 -1.745
H16 -2.580 -1.756 -0.400

**C#CC[C@@H](Nc1ccco1)C(=O)O**

Bonds of each atom but hydrogen, with their lengths:
C1: C2 1.204, H14 1.062
C2: C1 1.204, C3 1.461
C3: C2 1.461, C4 1.535, H15 1.089, H16 1.090
C4: C3 1.535, N5 1.438, C11 1.525, H17 1.090
N5: C4 1.438, C6 1.385, H18 1.013
C6: N5 1.385, C7 1.360, O10 1.349
C7: C6 1.360, C8 1.438, H19 1.075
C8: C7 1.438, C9 1.350, H20 1.075
C9: C8 1.350, O10 1.374, H21 1.072
O10: C6 1.349, C9 1.374
C11: C4 1.525, O12 1.198, O13 1.349
O12: C11 1.198
O13: C11 1.349, H22 0.966

Angles: C1–C2–C3 177°, C2–C3–C4 112°, C3–C4–N5 110°, C3–C4–C11 110°, N5–C4–C11 112°, C4–N5–C6 115°, N5–C6–C7 134°, N5–C6–O10 115°, C7–C6–O10 111°, C6–C7–C8 105°, C7–C8–C9 107°, C8–C9–O10 110°, C6–O10–C9 107°, C4–C11–O12 125°, C4–C11–O13 111°, O12–C11–O13 124°

C4 [C@@H]: H17, N5, C11 clockwise seen from C3

atom x y z
C1 2.444 1.463 2.527
C2 2.414 0.621 1.667
C3 2.313 -0.382 0.609
C4 0.993 -0.265 -0.165
N5 -0.123 -0.444 0.724
C6 -1.351 -0.614 0.106
C7 -1.729 -0.966 -1.152
C8 -3.164 -1.041 -1.109
C9 -3.531 -0.725 0.151
O10 -2.420 -0.461 0.915
C11 0.943 1.070 -0.901
O12 0.275 2.012 -0.581
O13 1.786 1.074 -1.954
H14 2.487 2.205 3.286
H15 2.359 -1.379 1.044
H16 3.146 -0.272 -0.085
H17 0.978 -1.059 -0.912
H18 -0.159 0.274 1.437
H19 -1.090 -1.140 -1.999
H20 -3.825 -1.291 -1.919
H21 -4.473 -0.635 0.655
H22 1.730 1.955 -2.346